## Isomers, calculated (gas phase, 298.15 K)

### C8H12N2 (±0.8 kJ/mol)

isomer: relative enthalpy (kJ/mol)
N#CCC/N=C\C1CCC1: 14.7
N#CCC/N=C/C1CCC1: 0.0

### C10H16O (±0.9 kJ/mol)

CC/C=C\[C@@H](C=O)C1CCC1: 5.0
CC/C=C/[C@@H](C=O)C1CCC1: 0.0

### C10H18NP (±2 kJ/mol)

C=C[C@@H](N/C=C/P(C)C)C(=C)C: 181.7
CP(C)c1ccc(C(C)(C)C)[nH]1: 0.6
CP(C)[C@H]1CC[C@H](CC#N)CC1: 0.0